Calculated isomers (isolated molecules, 298.15 K)

**C10H8N4 (±0.6 kcal/mol)**

| isomer | relative enthalpy (kcal/mol) |
| --- | --- |
| N#Cc1ccc(-c2cc(N)n[nH]2)cc1 | 0.0 |
| N#Cc1cnc2cc(CN)ccc2n1 | 0.6 |
| C(=C\c1ncncn1)/c1ccncc1 | 4.4 |
| N#CCc1cc(-c2ccncc2)[nH]n1 | 7.2 |
| N#Cc1cc2cccc(NN)c2cn1 | 15.5 |
| N#Cn1cnc(Cc2ccccc2)n1 | 17.2 |
| c1ccc(/N=N/c2ccncn2)cc1 | 24.9 |
| c1ccc(/N=N/c2cncnc2)cc1 | 26.6 |
| c1ccc(/N=N/c2ncccn2)cc1 | 26.8 |
| C(=N\c1nccnn1)/c1ccccc1 | 27.3 |
| c1ccc(/N=N/c2cnccn2)cc1 | 29.7 |
| C#CN(N)c1cnnc2ccccc12 | 83.9 |

**C6H9Br (±0.17 kcal/mol)**

| isomer | relative enthalpy (kcal/mol) |
| --- | --- |
| Br/C=C\C1CCC1 | 0.0 |
| Br/C=C/C1CCC1 | 0.2 |